Isomers (calculated, isolated molecules, 298.15 K)

**C7H11F2N (±1.9 kJ/mol)**

| isomer | ΔH relative to the lowest isomer listed (kJ/mol) |
| --- | --- |
| C=C[C@@H](N/C=C/C)C(F)F | 101 |
| CC(C)/N=C/C=C/C(F)F | 61 |
| FC(F)[C@@H]1N[C@H]1C1CCC1 | 152 |
| N[C@@H]1C=CCC[C@H]1C(F)F | 0 |
| NCC1=CCC[C@@H]1C(F)F | 15 |
| C=C[C@@H](CF)N/C=C/CF | 134 |
| FC(F)[C@@H]1C[N@@]1C1CCC1 | 169 |
| C=C(C)C/C(=N\C)C(F)F | 82 |
| C=CCN(C)/C=C/C(F)F | 118 |
| FC(F)[N@@]1C[C@@H]1C1CCC1 | 148 |
| N=C(CC(F)F)C1CCC1 | 71 |
| N[C@@H]1CCC=C[C@H]1C(F)F | 0 |

**C6H10N2O4 (±0.9 kJ/mol)**

| isomer | ΔH relative to the lowest isomer listed (kJ/mol) |
| --- | --- |
| CO/C(CC(N)=O)=N/CC(=O)O | 0 |
| CO/C(CC(N)=O)=N\CC(=O)O | 4 |

**C10H12O3 (±1 kJ/mol)**

| isomer | ΔH relative to the lowest isomer listed (kJ/mol) |
| --- | --- |
| COc1ccc(/C=C\OCO)cc1 | 0 |
| COc1ccc(/C=C/OCO)cc1 | 3 |

**C4H3NO2 (±1.4 kJ/mol)**

| isomer | ΔH relative to the lowest isomer listed (kJ/mol) |
| --- | --- |
| O=Cc1cnco1 | 3 |
| O=Cc1cocn1 | 0 |
| O=Cc1ncco1 | 7 |
| N#CC(=C=O)CO | 66 |
| N#CC(=O)[C@@H]1CO1 | 126 |

**C13H17F3NO3PS (±1.3 kJ/mol)**

| isomer | ΔH relative to the lowest isomer listed (kJ/mol) |
| --- | --- |
| C[P@@](COC(F)(F)F)c1ccc2c(c1)CC[C@H](S(N)(=O)=O)C2 | 0 |
| C[P@@](COC(F)(F)F)c1ccc2c(c1)CC[C@@H](S(N)(=O)=O)C2 | 5 |

**C13H17N5O2S3 (±1.4 kJ/mol)**

| isomer | ΔH relative to the lowest isomer listed (kJ/mol) |
| --- | --- |
| O=S(=O)(N[C@@H]1CC[C@@H](CNc2cnccn2)SC1)c1cncs1 | 9 |
| O=S(=O)(N[C@@H]1CC[C@H](CNc2cnccn2)SC1)c1cncs1 | 0 |

**C5H9F2NO4S (±1 kJ/mol)**

| isomer | ΔH relative to the lowest isomer listed (kJ/mol) |
| --- | --- |
| CS(=O)(=O)[C@@]1(O)OCN[C@@H]1C(F)F | 0 |
| CS(=O)(=O)[C@@]1(O)OCN[C@H]1C(F)F | 2 |

**C12H15NO4 (±1.1 kJ/mol)**

| isomer | ΔH relative to the lowest isomer listed (kJ/mol) |
| --- | --- |
| O=[N+]([O-])c1ccc([C@@H](O)[C@H](O)CC2CC2)cc1 | 1 |
| O=[N+]([O-])c1ccc([C@@H](O)[C@@H](O)CC2CC2)cc1 | 0 |